Calculated enthalpies of isomers (gas phase, 298.15 K, ±1.7 kJ/mol)

C11H18

| isomer | ΔH relative to the lowest isomer listed (kJ/mol) |
| --- | --- |
| CC(C)(C)/C=C/C=C/C1CC1 | 72 |
| C=CCC1=CCC[C@@H]1C(C)C | 1 |
| C=CC[C@H]1CC[C@H](C=C)CC1 | 0 |
| CC/C=C/C=C/C=C/C(C)C | 27 |
| C#CC[C@H]1CC[C@H](CC)CC1 | 41 |
| CC(C)(C)C=C=CC1CCC1 | 122 |

C16H19O3P

| isomer | ΔH relative to the lowest isomer listed (kJ/mol) |
| --- | --- |
| C#C[C@@H](O)C[C@H](C(=O)c1ccccc1C(C)=O)P(C)C | 4 |
| C#C[C@@H](O)C[C@@H](C(=O)c1ccccc1C(C)=O)P(C)C | 0 |